Effects of one substituent (calculated, isolated molecules, 298.15 K, machine-learned potential, ±3 kJ/mol):

**Bond dissociation enthalpy**

substituent,molecule,product,bond dissociation enthalpy (kJ/mol)
mercapto,CC(C)N1CCC(S)C1,CC(C)N1C[CH]C(S)C1 + [H],401
bromo,CC(C)N1CCC(Br)C1,CC(C)N1C[CH]C(Br)C1 + [H],404
methylthio,CSC1CCN(C(C)C)C1,CSC1[CH]CN(C(C)C)C1 + [H],404
methylsulfonyl,CC(C)N1CCC(S(C)(=O)=O)C1,CC(C)N1C[CH]C(S(C)(=O)=O)C1 + [H],404
tert-butyl,CC(C)N1CCC(C(C)(C)C)C1,CC(C)N1C[CH]C(C(C)(C)C)C1 + [H],407
cyclopropyl,CC(C)N1CCC(C2CC2)C1,CC(C)N1C[CH]C(C2CC2)C1 + [H],407
aminomethyl,CC(C)N1CCC(CN)C1,CC(C)N1C[CH]C(CN)C1 + [H],407
isopropyl,CC(C)C1CCN(C(C)C)C1,CC(C)C1[CH]CN(C(C)C)C1 + [H],408
amino,CC(C)N1CCC(N)C1,CC(C)N1C[CH]C(N)C1 + [H],411
hydroxy,CC(C)N1CCC(O)C1,CC(C)N1C[CH]C(O)C1 + [H],411
acetamido,CC(=O)NC1CCN(C(C)C)C1,CC(=O)NC1[CH]CN(C(C)C)C1 + [H],412
acetoxy,CC(=O)OC1CCN(C(C)C)C1,CC(=O)OC1[CH]CN(C(C)C)C1 + [H],414

**Imine formation with methylamine with CN**

substituent,molecule,product,reaction enthalpy (kJ/mol)
chloro,O=C(CCl)c1cccc(Cc2ccccc2)c1,CN=C(CCl)c1cccc(Cc2ccccc2)c1 + O,-4
hydroxy,O=C(CO)c1cccc(Cc2ccccc2)c1,CN=C(CO)c1cccc(Cc2ccccc2)c1 + O,-3
vinyl,C=CCC(=O)c1cccc(Cc2ccccc2)c1,C=CCC(=NC)c1cccc(Cc2ccccc2)c1 + O,-3
methoxy,COCC(=O)c1cccc(Cc2ccccc2)c1,CN=C(COC)c1cccc(Cc2ccccc2)c1 + O,-2
cyano,N#CCC(=O)c1cccc(Cc2ccccc2)c1,CN=C(CC#N)c1cccc(Cc2ccccc2)c1 + O,-2
ethyl,CCCC(=O)c1cccc(Cc2ccccc2)c1,CCCC(=NC)c1cccc(Cc2ccccc2)c1 + O,0
methylthio,CSCC(=O)c1cccc(Cc2ccccc2)c1,CN=C(CSC)c1cccc(Cc2ccccc2)c1 + O,0
fluoro,O=C(CF)c1cccc(Cc2ccccc2)c1,CN=C(CF)c1cccc(Cc2ccccc2)c1 + O,0
ethynyl,C#CCC(=O)c1cccc(Cc2ccccc2)c1,C#CCC(=NC)c1cccc(Cc2ccccc2)c1 + O,0
hydroxymethyl,O=C(CCO)c1cccc(Cc2ccccc2)c1,CN=C(CCO)c1cccc(Cc2ccccc2)c1 + O,2
amino,NCC(=O)c1cccc(Cc2ccccc2)c1,CN=C(CN)c1cccc(Cc2ccccc2)c1 + O,4
aminomethyl,NCCC(=O)c1cccc(Cc2ccccc2)c1,CN=C(CCN)c1cccc(Cc2ccccc2)c1 + O,8